# Bonds broken and formed (computed, isolated molecules, 298.15 K, bond dissociation enthalpies in kJ/mol, from a machine-learned potential, ±2 kJ/mol)

COC(CC(F)(F)F)OC + BrBr → COC(Br)OC + FC(F)(F)CBr
Broken: C-C in COC(CC(F)(F)F)OC 377.4, Br-Br in BrBr 192.5
Formed: C-Br in COC(Br)OC 299.3, C-Br in FC(F)(F)CBr 288.2
ΔH = 569.9 - 587.5 = -17.6 kJ/mol